Computed bond strengths (gas phase, 298.15 K, from a machine-learned potential, ±0.5 kcal/mol)

CC(=O)OC(C)CCC(N)=O

bond: radicals formed, bond dissociation enthalpy (kcal/mol)
C-C: [CH2]CC(C)OC(C)=O + N[C]=O, 89.9
C-C: [CH2]C(C)OC(C)=O + [CH2]C(N)=O, 89.9
C-C: C[CH]OC(C)=O + [CH2]CC(N)=O, 91.7
C-C: CC(=O)O[CH]CCC(N)=O + [CH3] (methyl radical), 92.1
C-O: CC([O])=O + C[CH]CCC(N)=O, 93.2
C-C: [CH3] (methyl radical) + CC(CCC(N)=O)O[C]=O, 94.5
C-H: CC(=O)OC(C)C[CH]C(N)=O + [H] (hydrogen atom), 95.3
C-H: C[C](CCC(N)=O)OC(C)=O + [H] (hydrogen atom), 99.4
C-H: [CH2]C(=O)OC(C)CCC(N)=O + [H] (hydrogen atom), 100.3
C-N: CC(=O)OC(C)CC[C]=O + [NH2] (amino radical), 100.9
C-H: CC(=O)OC(C)[CH]CC(N)=O + [H] (hydrogen atom), 101.1
C-O: C[C]=O (acetyl radical) + CC([O])CCC(N)=O, 101.5
C-H: [CH2]C(CCC(N)=O)OC(C)=O + [H] (hydrogen atom), 104.5
N-H: CC(=O)OC(C)CCC([NH])=O + [H] (hydrogen atom), 113.1

COCC1CCC=C1c1cccs1

C-C: [CH2]OC + [CH]1CCC=C1c1cccs1, 73.4
C-H: COCC1C[CH]C=C1c1cccs1 + [H] (hydrogen atom), 78.6
C-O: [CH3] (methyl radical) + [O]CC1CCC=C1c1cccs1, 83.6
C-H: COC[C]1CCC=C1c1cccs1 + [H] (hydrogen atom), 86.4
C-O: C[O] (methoxy radical) + [CH2]C1CCC=C1c1cccs1, 86.9
C-H: CO[CH]C1CCC=C1c1cccs1 + [H] (hydrogen atom), 95.3
C-H: [CH2]OCC1CCC=C1c1cccs1 + [H] (hydrogen atom), 96.3
C-H: COCC1[CH]CC=C1c1cccs1 + [H] (hydrogen atom), 98.7
C-H: COCC1CC[C]=C1c1cccs1 + [H] (hydrogen atom), 113.9
C-H: COCC1CCC=C1c1[c]ccs1 + [H] (hydrogen atom), 115.3
C-H: COCC1CCC=C1c1c[c]cs1 + [H] (hydrogen atom), 115.4
C-H: COCC1CCC=C1c1cc[c]s1 + [H] (hydrogen atom), 117.4
C-C: COCC1[C]=CCC1 + [c]1cccs1, 127.3

CC(=O)OCC(N)CS

C-C: CC(=O)OC[CH]N + [CH2]S, 74.9
C-S: [CH2]C(N)COC(C)=O + [SH] (sulfanyl radical), 75.9
C-C: [CH2]OC(C)=O + N[CH]CS, 81.6
C-N: CC(=O)OC[CH]CS + [NH2] (amino radical), 86.9
S-H: CC(=O)OCC(N)C[S] + [H] (hydrogen atom), 87.0
C-H: CC(=O)OC[C](N)CS + [H] (hydrogen atom), 87.3
C-O: CC([O])=O + [CH2]C(N)CS, 89.4
C-C: [CH3] (methyl radical) + NC(CS)CO[C]=O, 94.4
C-H: CC(=O)OCC(N)[CH]S + [H] (hydrogen atom), 95.0
C-H: [CH2]C(=O)OCC(N)CS + [H] (hydrogen atom), 98.6
C-H: CC(=O)O[CH]C(N)CS + [H] (hydrogen atom), 98.8
C-O: C[C]=O (acetyl radical) + NC(C[O])CS, 99.1
N-H: CC(=O)OCC([NH])CS + [H] (hydrogen atom), 102.2